Calculated deprotonation enthalpies (isolated molecules, 298.15 K, ±2 kJ/mol)

**CC(=O)C(C)CCC#N**

{"ion_formed": "[CH2-]C(=O)C(C)CCC#N", "atom": "C", "deprotonation_enthalpy_kj_per_mol": 1496.3}
{"ion_formed": "CC(=O)[C-](C)CCC#N", "atom": "C", "deprotonation_enthalpy_kj_per_mol": 1497.6}
{"ion_formed": "CC(=O)C(C)C[CH-]C#N", "atom": "C", "deprotonation_enthalpy_kj_per_mol": 1542.2}

**CC(=O)C(C)CCCO**

{"ion_formed": "[CH2-]C(=O)C(C)CCCO", "atom": "C", "deprotonation_enthalpy_kj_per_mol": 1484.9}
{"ion_formed": "CC(=O)[C-](C)CCCO", "atom": "C", "deprotonation_enthalpy_kj_per_mol": 1485.0}
{"ion_formed": "CC(=O)C(C)CCC[O-]", "atom": "O", "deprotonation_enthalpy_kj_per_mol": 1537.7}